Electron affinities of radicals (computed, gas phase, 298.15 K, machine-learned potential, ±1.9 kJ/mol)

radical: anion, electron affinity (kJ/mol)
CC[CH]C(=O)CC1CC1: CC[CH-]C(=O)CC1CC1, 170.7
CCCC(=O)[CH]C1CC1: CCCC(=O)[CH-]C1CC1, 157.9
CC[CH]C(=O)CC=O: CC[CH-]C(=O)CC=O, 208.7
CCCC(=O)[CH]C=O: CCCC(=O)[CH-]C=O, 278.5
CC[CH]C(=O)CCN: CC[CH-]C(=O)CCN, 179.7
CCCC(=O)[CH]CN: CCCC(=O)[CH-]CN, 187.3
CCCC(=O)CC[NH]: CCCC(=O)CC[NH-], 112.3